Computed geometry (isolated molecules, Å, at the energy minimum)

33
C12H19NO
H -2.3423 -0.1851 -2.6601
C 1.0089 0.7213 2.3823
C -1.4720 -2.5245 -0.2927
H 0.6640 -2.2665 -1.8995
H -1.1930 0.8059 1.1929
H 1.4787 -0.5947 -0.6869
C -1.1851 -1.3347 -1.2098
H -0.0418 1.7786 -0.7636
H -1.8738 -3.3442 -0.8897
H -2.1977 -2.2645 0.4739
H 3.2381 3.4752 0.8598
C -0.6040 -0.1414 -0.4032
H -3.1903 -0.4920 -1.1289
C 2.1475 1.6662 0.4933
H -0.5701 -2.8912 0.1966
H 0.3989 -0.0619 2.8140
H 2.4221 1.6243 -0.5532
C 1.3358 0.6614 1.0249
C -0.2147 -1.7679 -2.3084
C 1.4673 1.7634 3.1817
H 1.2053 1.7912 4.2301
H -1.4319 1.3487 -1.4989
N -0.5062 1.0244 -1.2546
H -2.9777 -1.7845 -2.3130
O -1.5152 0.0571 0.6827
C 0.8032 -0.4414 0.1522
H 2.6258 3.5707 3.2571
H 0.1098 -0.9127 -2.8989
C 2.6089 2.7085 1.2900
H 0.7530 -1.3639 0.7270
C 2.2665 2.7622 2.6366
H -0.7135 -2.4767 -2.9706
C -2.5045 -0.9113 -1.8635

Structure: CC(C)(C)[C@@](N)(O)Cc1ccccc1

30
C10H17NOS
C 0.2258 -1.7703 0.3268
H -1.2139 -2.8140 -0.9293
S -1.5442 2.7865 0.5365
H 0.0116 -0.4831 -1.9538
H 0.4732 0.7432 1.6309
H 1.9266 -2.9467 -0.2649
H -1.9904 5.0199 -0.3355
H 0.3440 5.0378 -1.5404
H 1.5401 -1.2190 1.9836
C -0.4255 -0.3836 0.0431
H -0.3216 -3.8491 0.1921
C 0.4499 0.7820 0.5424
C -0.0330 4.2235 -0.9415
H 1.1484 -2.1535 -1.6196
H 1.6566 2.7960 -1.0908
H 0.9536 -2.8763 2.0240
C 0.6707 3.0104 -0.7042
H -2.3111 -0.6851 0.2671
C 1.4360 -2.0238 -0.5759
H -1.6180 -2.8239 0.7956
H 1.4716 0.6525 0.1853
C 0.6733 -1.8496 1.7870
C -1.2483 4.2396 -0.3214
C -0.8015 -2.8767 0.0763
O -1.6296 -0.2456 0.7837
H 2.1763 -1.2260 -0.5140
H -1.0865 0.6527 -1.5649
N -0.7850 -0.2937 -1.3612
H -0.1335 -1.5529 2.4560
C -0.0157 2.1286 0.0871

Structure: CC(C)(C)[C@@](N)(O)Cc1cccs1

27
C7H16N2O2
C 0.8948 -1.1278 1.5107
H -1.5562 0.7374 -2.5455
C 0.0179 0.0902 1.2237
N -1.6645 -0.2105 -2.2309
H 0.6839 -1.4945 2.5168
H -0.3267 1.6134 -0.2470
C 0.2143 1.1073 2.3515
O -0.5130 -2.0465 -1.5523
H 1.4312 -1.6529 -1.2997
H 1.2599 1.4091 2.4269
H 0.6931 -1.9383 0.8129
H -1.6537 -1.1240 0.5037
H -0.3872 2.0022 2.1818
C 0.4085 0.8238 -0.0731
H -2.1024 0.5159 0.9962
H -0.0841 0.6759 3.3075
H 1.3907 1.7771 -2.1452
H 1.3729 1.3136 0.0969
O 1.7553 -0.7423 -1.3489
H 1.1014 0.6412 -3.2687
N 0.7193 1.0778 -2.4377
C -1.4529 -0.3316 1.2216
H 1.9534 -0.8769 1.4503
C 0.6055 0.0704 -1.3992
C -0.5811 -0.8430 -1.7473
H -1.7243 -0.7088 2.2088
H -2.4561 -0.7580 -2.5138

Structure: CC(C)(C)C[C@@](N)(O)C(N)=O

27
C7H17NO2
H 0.4993 -1.2147 2.1297
H -2.1912 0.1425 -0.1460
H 1.6505 0.9375 -2.3407
H -1.1855 -0.9108 2.5787
C 0.6610 0.5846 0.0220
H -0.8578 0.0674 -2.3100
H -0.7994 1.4854 2.9888
H 0.5221 1.5506 -0.4739
C -0.4226 0.4667 1.1123
H 0.6883 -1.4516 -3.2671
H -1.1655 -1.2834 -1.1998
H 1.2559 -2.3340 -1.1309
O 1.3600 -1.6313 -0.4785
H 2.7329 -0.0900 -1.6786
O -0.1006 -1.8008 -2.8316
H -0.7926 -1.6837 1.0396
C -0.4276 -0.8311 -1.8552
H 0.0136 2.4897 1.7857
C -0.4775 -0.9207 1.7480
C -0.0489 1.4807 2.1974
H 0.9149 1.2350 2.6447
N 1.8079 -0.0296 -2.0846
H -2.5182 0.8911 1.4079
H 1.6367 0.6284 0.5153
C 0.8317 -0.4685 -1.0723
C -1.8057 0.8520 0.5827
H -1.7817 1.8387 0.1163

Structure: CC(C)(C)C[C@@](N)(O)CO